**Conformers, calculated (gas phase, atoms numbered as in the SMILES, hydrogens last, from a machine-learned potential, ±0.4 kJ/mol)**

**CC(=O)/C=N/Cc1ccc(C)cc1**

conformer	shape	ΔE (kJ/mol)
1	C1-C2-C4-N5 -3°; C4-N5-C6-C7 -120°; N5-C6-C7-C8 -64°	0.00
2	C1-C2-C4-N5 -1°; C4-N5-C6-C7 -121°; N5-C6-C7-C8 119°	0.00
3	C1-C2-C4-N5 0°; C4-N5-C6-C7 -117°; N5-C6-C7-C8 -77°	0.07
4	C1-C2-C4-N5 -4°; C4-N5-C6-C7 -123°; N5-C6-C7-C8 114°	0.15
5	C1-C2-C4-N5 1°; C4-N5-C6-C7 115°; N5-C6-C7-C8 101°	0.45

**CC(=O)/C=N\Cc1ccccc1**

conformer	shape	ΔE (kJ/mol)
1	C1-C2-C4-N5 150°; C4-N5-C6-C7 108°; N5-C6-C7-C8 -102°	0.00
2	C1-C2-C4-N5 118°; C4-N5-C6-C7 -63°; N5-C6-C7-C8 -54°	1.19
3	C1-C2-C4-N5 73°; C4-N5-C6-C7 -108°; N5-C6-C7-C8 174°	5.01

**CC(=O)C/C=N/CB(O)O**

conformer	shape	ΔE (kJ/mol)
1	C1-C2-C4-C5 -89°; C2-C4-C5-N6 111°; C5-N6-C7-B8 -128°; N6-C7-B8-O9 -12°; C7-B8-O9-H19 1°; hydrogen bond O9-H···N6 2.24 Å	0.00
2	C1-C2-C4-C5 -78°; C2-C4-C5-N6 -6°; C5-N6-C7-B8 -134°; N6-C7-B8-O9 166°; C7-B8-O9-H19 177°; hydrogen bond O10-H···N6 2.24 Å	2.57
3	C1-C2-C4-C5 -90°; C2-C4-C5-N6 109°; C5-N6-C7-B8 -127°; N6-C7-B8-O9 -11°; C7-B8-O9-H19 0°; hydrogen bond O9-H···N6 2.23 Å	10.32